Computed bond dissociation enthalpies (gas phase, 298.15 K, machine-learned potential, ±1.9 kJ/mol)

O=C1CC(Br)C(=O)O1

bond: radicals formed | bond dissociation enthalpy (kJ/mol)
- C-Br: O=C1[CH]CC(=O)O1 + [Br] (bromine atom) | 248
- C-H: O=C1C[C](Br)C(=O)O1 + [H] (hydrogen atom) | 377
- C-H: O=C1[CH]C(Br)C(=O)O1 + [H] (hydrogen atom) | 395

COCc1ncns1

- C-O: C[O] (methoxy radical) + [CH2]c1ncns1 | 308
- C-H: CO[CH]c1ncns1 + [H] (hydrogen atom) | 346
- C-O: [CH3] (methyl radical) + [O]Cc1ncns1 | 355
- C-H: [CH2]OCc1ncns1 + [H] (hydrogen atom) | 407
- C-C: [CH2]OC + [c]1ncns1 | 425
- C-H: COCc1n[c]ns1 + [H] (hydrogen atom) | 475

FC(F)(F)CC=CCS

- C-S: [CH2]C=CCC(F)(F)F + [SH] (sulfanyl radical) | 254
- C-H: FC(F)(F)CC=C[CH]S + [H] (hydrogen atom) | 345
- C-C: F[C](F)F + [CH2]C=CCS | 360
- S-H: FC(F)(F)CC=CC[S] + [H] (hydrogen atom) | 367
- C-H: FC(F)(F)[CH]C=CCS + [H] (hydrogen atom) | 373
- C-C: [CH]=CCC(F)(F)F + [CH2]S | 401
- C-C: [CH2]C(F)(F)F + [CH]=CCS | 436
- C-H: FC(F)(F)CC=[C]CS + [H] (hydrogen atom) | 454
- C-H: FC(F)(F)C[C]=CCS + [H] (hydrogen atom) | 462
- C-F: [F] (fluorine atom) + F[C](F)CC=CCS | 535